**Computed conformers (isolated molecules, atoms numbered as in the SMILES, hydrogens last, ±0.1 kcal/mol)**

C#CC1CCCCCC1

conformer	shape	energy above the lowest (kcal/mol)
1	differs in other angles	0.00
2	differs in other angles	0.34
3	differs in other angles	2.60
4	differs in other angles	2.61
5	differs in other angles	3.06

C#C[C@H]1CCCCC[C@@H]1C(F)(F)F

conformer	shape	energy above the lowest (kcal/mol)
1	C8-C9-C10-F11 -68°	0.00
2	C8-C9-C10-F11 -178°	0.06
3	C8-C9-C10-F11 176°	1.32
4	C8-C9-C10-F11 -58°	1.93
5	C8-C9-C10-F11 57°	2.20

C#C[C@H]1CCCCC[C@H]1CN

conformer	shape	energy above the lowest (kcal/mol)
1	C8-C9-C10-N11 179°; C9-C10-N11-H27 163°	0.00
2	C8-C9-C10-N11 -175°; C9-C10-N11-H27 74°	0.09
3	C8-C9-C10-N11 180°; C9-C10-N11-H27 -67°	0.45
4	C8-C9-C10-N11 -68°; C9-C10-N11-H27 63°	1.06
5	C8-C9-C10-N11 71°; C9-C10-N11-H27 80°	1.10

C#C[C@H]1CCCCC[C@@H]1F

conformer	shape	energy above the lowest (kcal/mol)
1	differs in other angles	0.00
2	differs in other angles	0.67
3	differs in other angles	2.67
4	differs in other angles	2.73
5	differs in other angles	3.14

C#C[C@H]1CCCCCC[C@H]1S

conformer	shape	energy above the lowest (kcal/mol)
1	C9-C10-S11-H27 65°	0.00
2	C9-C10-S11-H27 69°	0.97
3	C9-C10-S11-H27 -178°	1.14
4	C9-C10-S11-H27 65°	1.23
5	C9-C10-S11-H27 65°	2.30

C#C[C@H]1CCCCCO[C@H]1C(N)=O

conformer	shape	energy above the lowest (kcal/mol)
1	O9-C10-C11-N12 0°; C10-C11-N12-H27 172°	0.00
2	O9-C10-C11-N12 6°; C10-C11-N12-H27 13°	1.09
3	O9-C10-C11-N12 2°; C10-C11-N12-H27 173°	1.28
4	O9-C10-C11-N12 2°; C10-C11-N12-H27 173°	3.24
5	O9-C10-C11-N12 -2°; C10-C11-N12-H27 175°	4.40